# Calculated enthalpies of homolysis (gas phase, 298.15 K, some bonds left out, from a machine-learned potential, ±0.6 kcal/mol)

## O=C(CS(=O)(=O)c1cscn1)NC1CCCCC1

bond,radicals formed,enthalpy of homolysis (kcal/mol)
C-H,O=C(CS(=O)(=O)c1[c]scn1)NC1CCCCC1 + [H],121.3
C-H,O=C(CS(=O)(=O)c1cs[c]n1)NC1CCCCC1 + [H],112.8
N-H,O=C(CS(=O)(=O)c1cscn1)[N]C1CCCCC1 + [H],109.5
C-N,O=[C]CS(=O)(=O)c1cscn1 + [NH]C1CCCCC1,102.4
C-N,[NH]C(=O)CS(=O)(=O)c1cscn1 + [CH]1CCCCC1,101.2
C-H,O=C(CS(=O)(=O)c1cscn1)NC1[CH]CCCC1 + [H],100.2
C-H,O=C(CS(=O)(=O)c1cscn1)NC1CC[CH]CC1 + [H],99.2
C-H,O=C([CH]S(=O)(=O)c1cscn1)NC1CCCCC1 + [H],98.9
C-H,O=C(CS(=O)(=O)c1cscn1)NC1C[CH]CCC1 + [H],98.5
C-H,O=C(CS(=O)(=O)c1cscn1)N[C]1CCCCC1 + [H],95.2
C-C,O=[C]NC1CCCCC1 + [CH2]S(=O)(=O)c1cscn1,91.3
C-S,O=C(C[S](=O)=O)NC1CCCCC1 + [c]1cscn1,84.0

## CC(=O)C(=Cc1ccco1)C1CC1

bond,radicals formed,enthalpy of homolysis (kcal/mol)
C-C,[CH]=C(C(C)=O)C1CC1 + [c]1ccco1,125.1
C-H,CC(=O)C(=Cc1c[c]co1)C1CC1 + [H],120.0
C-H,CC(=O)C(=Cc1cc[c]o1)C1CC1 + [H],119.8
C-H,CC(=O)C(=Cc1[c]cco1)C1CC1 + [H],119.2
C-H,CC(=O)C(=Cc1ccco1)C1[CH]C1 + [H],109.2
C-C,CC(=O)[C]=Cc1ccco1 + [CH]1CC1,109.2
C-H,CC(=O)C(=[C]c1ccco1)C1CC1 + [H],101.3
C-H,[CH2]C(=O)C(=Cc1ccco1)C1CC1 + [H],96.7
C-C,C[C]=O + [C](=Cc1ccco1)C1CC1,92.4
C-H,CC(=O)C(=Cc1ccco1)[C]1CC1 + [H],89.0
C-C,[CH3] + O=[C]C(=Cc1ccco1)C1CC1,82.8

## O=CCNc1ccccc1

bond,radicals formed,enthalpy of homolysis (kcal/mol)
C-H,O=CCNc1cc[c]cc1 + [H],113.8
C-H,O=CCNc1[c]cccc1 + [H],112.6
C-H,O=CCNc1c[c]ccc1 + [H],112.4
C-N,[NH]CC=O + [c]1ccccc1,101.1
C-H,O=[C]CNc1ccccc1 + [H],91.3
N-H,O=CC[N]c1ccccc1 + [H],89.6
C-C,[CH]=O + [CH2]Nc1ccccc1,75.2
C-H,O=C[CH]Nc1ccccc1 + [H],74.0
C-N,[CH2]C=O + [NH]c1ccccc1,66.6